Computed bond strengths of CC(C)C(=O)C=CCO (isolated molecules, 298.15 K, ±0.5 kcal/mol)

bond: radicals formed | bond dissociation enthalpy (kcal/mol)
C-H: CC(C)C(=O)C=C[CH]O + [H] | 67.1
C-O: [CH2]C=CC(=O)C(C)C + [OH] | 76.2
C-C: [CH3] + C[CH]C(=O)C=CCO | 79.4
C-C: C[CH]C + O=[C]C=CCO | 81.6
C-H: C[C](C)C(=O)C=CCO + [H] | 88.0
C-C: CC(C)[C]=O + [CH]=CCO | 96.0
C-C: [CH]=CC(=O)C(C)C + [CH2]O | 97.6
C-H: [CH2]C(C)C(=O)C=CCO + [H] | 102.2
O-H: CC(C)C(=O)C=CC[O] + [H] | 105.3
C-H: CC(C)C(=O)C=[C]CO + [H] | 106.0
C-H: CC(C)C(=O)[C]=CCO + [H] | 108.4